## Cactus cut from lithium fluoride, Li17F17, heated, 1.5 ps at each temperature, calculated

temperature (K)  bonds left from before heating  pieces  outcome
300              94%                             1       bends but holds
700              91%                             1       bends but holds
1100             83%                             1       rearranges
1600             45%                             1       loses its order
2200             30%                             1       loses its order